Computed molecules in contact (gas phase, best geometry found, against the relaxed molecules far apart, ±0.4 kJ/mol)

| pair | interaction energy (kJ/mol) |
| --- | --- |
| C1COCO1 with dimethyl ether (COC) | -19 |